Relaxed molecules, computed positions (Å). Atoms in the order of the SMILES, hydrogens last

CP(C)C/C=N/O:

17
CP(C)C/C=N/O
C 0.352 -1.304 -2.147
P -0.661 -0.171 -1.117
C 0.442 1.293 -1.099
C -0.222 -0.874 0.545
C -0.822 -0.068 1.640
N -0.067 0.628 2.394
O -0.832 1.342 3.332
H 1.382 -1.361 -1.793
H 0.352 -0.948 -3.177
H -0.086 -2.302 -2.138
H 1.472 1.021 -0.860
H 0.416 1.774 -2.076
H 0.088 2.007 -0.358
H 0.862 -0.912 0.665
H -0.616 -1.891 0.576
H -1.901 -0.045 1.775
H -0.160 1.807 3.835

C=C[C@H](O)S/C=C\c1ccc(N)cc1:

27
C=C[C@H](O)S/C=C\c1ccc(N)cc1
C -4.782 -1.164 0.846
C -4.240 -0.084 0.289
C -3.407 -0.111 -0.950
O -3.381 -1.411 -1.476
S -1.729 0.558 -0.652
C -1.173 -0.601 0.536
C 0.093 -0.801 0.938
C 1.323 -0.131 0.523
C 1.369 1.140 -0.062
C 2.574 1.712 -0.445
C 3.779 1.034 -0.256
N 4.995 1.634 -0.589
C 3.748 -0.225 0.347
C 2.542 -0.787 0.731
H -5.372 -1.080 1.746
H -4.652 -2.142 0.407
H -4.371 0.896 0.727
H -3.808 0.607 -1.674
H -2.698 -1.437 -2.151
H -1.965 -1.208 0.955
H 0.228 -1.598 1.661
H 0.463 1.710 -0.201
H 2.583 2.703 -0.882
H 5.741 0.983 -0.769
H 4.930 2.325 -1.318
H 4.674 -0.759 0.520
H 2.540 -1.763 1.198